**Geometry of NCC[C@H](O)[C@@H](O)CN, C5H14N2O2 (computed, gas phase, Å, at the energy minimum)**

Rotational constants (GHz): 2.717, 1.088, 1.030

23
C5H14N2O2
N 0.59 -1.36 -1.91
C 1.73 -0.57 -1.45
C 1.78 -0.48 0.07
C 0.48 -0.16 0.79
O -0.28 -1.36 0.85
C -0.32 1.01 0.21
O -0.96 0.73 -1.01
C -1.40 1.48 1.17
N -2.40 0.41 1.33
H 0.44 -2.17 -1.31
H 0.71 -1.68 -2.86
H 2.69 -0.98 -1.80
H 1.63 0.43 -1.88
H 2.53 0.27 0.33
H 2.13 -1.43 0.47
H 0.76 0.15 1.81
H -1.16 -1.09 1.18
H 0.39 1.84 0.08
H -0.58 -0.08 -1.41
H -0.97 1.70 2.14
H -1.84 2.40 0.78
H -2.85 0.28 0.43
H -3.11 0.67 1.99